## Enthalpies of isomers, computed (gas phase, 298.15 K)

### C9H5F6N5O2S (±0.3 kcal/mol)

isomer: relative enthalpy (kcal/mol)
- Oc1nc(/C(=C/OC(F)(F)F)NNC(F)(F)F)nc2scnc12: 0.0
- Oc1nc(/C(=C\OC(F)(F)F)NNC(F)(F)F)nc2scnc12: 4.2

### C7H10O3 (±0.2 kcal/mol)

- O/C(=C\[C@H]1CO1)C[C@H]1CO1: 0.0
- O/C(=C\[C@H]1CO1)C[C@@H]1CO1: 0.0
- O/C(=C/[C@H]1CO1)C[C@H]1CO1: 2.9
- O/C(=C/[C@H]1CO1)C[C@@H]1CO1: 3.3

### C11H18O (±0.2 kcal/mol)

- CC(=O)C[C@H]1CC[C@@H]1C1CCC1: 0.0
- CC(=O)C[C@H]1CC[C@H]1C1CCC1: 0.4

### C17H23N3OSi (±0.3 kcal/mol)

- C#CN1NC[C@H]([Si](C)(C)C)[C@H]1NC(=O)c1ccc2c(c1)CC2: 0.0
- C#CN1NC[C@H]([Si](C)(C)C)[C@@H]1NC(=O)c1ccc2c(c1)CC2: 2.0

### C6H15N2OP (±0.5 kcal/mol)

- CP(C)CC(=O)NCCN: 0.0
- CO/C(CN)=N/CP(C)C: 28.4
- CN(C)C/C(=N\O)P(C)C: 58.9

### C6H9NO (±0.4 kcal/mol)

- C=C(C)/C=C/C(N)=O: 0.0
- C[C@H](N)c1ccco1: 8.9
- C=CC[C@H](O)CC#N: 13.3
- CCc1cc(C)no1: 20.7
- C=C[C@H]1CN1C(C)=O: 28.3
- C#CC[C@H](O)/C=C\N: 46.3

### C11H20F2N2O (±0.3 kcal/mol)

- CCO[C@]1(CC)C[C@@]2(CNC(F)F)C[C@H]2N1: 0.0
- CCO[C@]1(CC)C[C@]2(CNC(F)F)C[C@@H]2N1: 2.0

### C11H20N2S (±0.2 kcal/mol)

- C#CN[C@]1(C)CNC[C@H]1SC(C)(C)C: 0.0
- C#CN[C@]1(C)CNC[C@@H]1SC(C)(C)C: 0.3